Computed reaction energies (gas phase, 298.15 K, from a machine-learned potential, ±3 kJ/mol)

reaction: type; ΔH (kJ/mol); ΔG (kJ/mol)
- CCc1ccc(C)o1 + chlorine, ClCl → CCc1ccc(CCl)o1 + hydrogen chloride, Cl: chlorination of a saturated carbon; -110; -108
- CCc1ccc(C)o1 + nitric acid, O[N+](=O)[O-] → CCc1oc(C)cc1[N+](=O)[O-] + water, O: nitration of the aromatic ring with nitric acid; -124; -118
- CCc1ccc(C)o1 + chlorine, ClCl → CCc1oc(C)cc1Cl + hydrogen chloride, Cl: chlorination of the aromatic ring; -114; -113
- CCc1ccc(C)o1 + methane, C → ethane, CC + Cc1ccc(C)o1: exchange of groups with methane; 10; 8
- CCc1ccc(C)o1 + nitric acid, O[N+](=O)[O-] → CCc1cc([N+](=O)[O-])c(C)o1 + water, O: nitration of the aromatic ring with nitric acid; -123; -119
- CCc1ccc(C)o1 + chlorine, ClCl → Cc1ccc(C(C)Cl)o1 + hydrogen chloride, Cl: chlorination of a saturated carbon; -123; -120
- CCc1ccc(C)o1 + chlorine, ClCl → CCc1cc(Cl)c(C)o1 + hydrogen chloride, Cl: chlorination of the aromatic ring; -114; -113
- CCc1ccc(CN)o1 + nitric acid, O[N+](=O)[O-] → CCc1cc([N+](=O)[O-])c(CN)o1 + water, O: nitration of the aromatic ring with nitric acid; -123; -116
- CCc1ccc(CN)o1 + chlorine, ClCl → CCc1ccc(C(N)Cl)o1 + hydrogen chloride, Cl: chlorination of a saturated carbon; -138; -135
- CCc1ccc(CN)o1 + chlorine, ClCl → CCc1cc(Cl)c(CN)o1 + hydrogen chloride, Cl: chlorination of the aromatic ring; -114; -112
- CCc1ccc(CN)o1 + methane, C → CCc1ccc(C)o1 + methylamine, CN: exchange of groups with methane; 16; 8
- CCc1ccc(CN)o1 + chlorine, ClCl → CCc1oc(CN)cc1Cl + hydrogen chloride, Cl: chlorination of the aromatic ring; -114; -112
- CCc1ccc(CN)o1 + chlorine, ClCl → CC(Cl)c1ccc(CN)o1 + hydrogen chloride, Cl: chlorination of a saturated carbon; -122; -120
- CCc1ccc(CN)o1 + nitric acid, O[N+](=O)[O-] → CCc1oc(CN)cc1[N+](=O)[O-] + water, O: nitration of the aromatic ring with nitric acid; -122; -116
- CCc1ccc(Cl)o1 + chlorine, ClCl → ClCCc1ccc(Cl)o1 + hydrogen chloride, Cl: chlorination of a saturated carbon; -117; -116
- CCc1ccc(Cl)o1 + nitric acid, O[N+](=O)[O-] → CCc1cc([N+](=O)[O-])c(Cl)o1 + water, O: nitration of the aromatic ring with nitric acid; -106; -100
- CCc1ccc(Cl)o1 + chlorine, ClCl → CCc1cc(Cl)c(Cl)o1 + hydrogen chloride, Cl: chlorination of the aromatic ring; -108; -106
- CCc1ccc(Cl)o1 + methane, C → ethane, CC + Cc1ccc(Cl)o1: exchange of groups with methane; 10; 7
- CCc1ccc(Cl)o1 + nitric acid, O[N+](=O)[O-] → CCc1oc(Cl)cc1[N+](=O)[O-] + water, O: nitration of the aromatic ring with nitric acid; -116; -109
- CCc1ccc(Cl)o1 + chlorine, ClCl → CCc1oc(Cl)cc1Cl + hydrogen chloride, Cl: chlorination of the aromatic ring; -111; -109
- CCc1ccc(Cl)o1 + chlorine, ClCl → CC(Cl)c1ccc(Cl)o1 + hydrogen chloride, Cl: chlorination of a saturated carbon; -120; -116
- CCc1ccc(NC(C)=O)o1 + nitric acid, O[N+](=O)[O-] → CCc1cc([N+](=O)[O-])c(NC(C)=O)o1 + water, O: nitration of the aromatic ring with nitric acid; -125; -118
- CCc1ccc(NC(C)=O)o1 + chlorine, ClCl → CCc1oc(NC(C)=O)cc1Cl + hydrogen chloride, Cl: chlorination of the aromatic ring; -114; -112
- CCc1ccc(NC(C)=O)o1 + chlorine, ClCl → CCc1cc(Cl)c(NC(C)=O)o1 + hydrogen chloride, Cl: chlorination of the aromatic ring; -110; -106
- CCc1ccc(NC(C)=O)o1 + chlorine, ClCl → CCc1ccc(NC(=O)CCl)o1 + hydrogen chloride, Cl: chlorination of a saturated carbon; -112; -107
- CCc1ccc(NC(C)=O)o1 + water, O → acetic acid, CC(=O)O + CCc1ccc(N)o1: hydrolysis of the C(=O)-N bond; 10; 4
- CCc1ccc(NC(C)=O)o1 + methane, C → ethane, CC + CC(=O)Nc1ccc(C)o1: exchange of groups with methane; 10; 7
- CCc1ccc(NC(C)=O)o1 + nitric acid, O[N+](=O)[O-] → CCc1oc(NC(C)=O)cc1[N+](=O)[O-] + water, O: nitration of the aromatic ring with nitric acid; -120; -113
- CCc1ccc(NC(C)=O)o1 + chlorine, ClCl → CC(=O)Nc1ccc(CCCl)o1 + hydrogen chloride, Cl: chlorination of a saturated carbon; -119; -116
- CCc1ccc(OC(C)=O)o1 + methane, C → ethane, CC + CC(=O)Oc1ccc(C)o1: exchange of groups with methane; 10; 7
- CCc1ccc(OC(C)=O)o1 + chlorine, ClCl → CCc1ccc(OC(=O)CCl)o1 + hydrogen chloride, Cl: chlorination of a saturated carbon; -94; -90
- CCc1ccc(OC(C)=O)o1 + methane, C → ethane, CC + CCc1ccc(OC=O)o1: exchange of groups with methane; 43; 42
- CCc1ccc(OC(C)=O)o1 + chlorine, ClCl → CCc1cc(Cl)c(OC(C)=O)o1 + hydrogen chloride, Cl: chlorination of the aromatic ring; -108; -106
- CCc1ccc(OC(C)=O)o1 + nitric acid, O[N+](=O)[O-] → CCc1cc([N+](=O)[O-])c(OC(C)=O)o1 + water, O: nitration of the aromatic ring with nitric acid; -117; -110
- CCc1ccc(OC(C)=O)o1 + water, O → acetic acid, CC(=O)O + CCc1ccc(O)o1: hydrolysis of the C(=O)-O bond; -10; -17
- CCc1ccc(OC(C)=O)o1 + chlorine, ClCl → CC(=O)Oc1ccc(C(C)Cl)o1 + hydrogen chloride, Cl: chlorination of a saturated carbon; -122; -118
- CCc1ccc(OC(C)=O)o1 + chlorine, ClCl → CCc1oc(OC(C)=O)cc1Cl + hydrogen chloride, Cl: chlorination of the aromatic ring; -113; -111
- CCc1ccc(S)o1 + chlorine, ClCl → CCc1cc(Cl)c(S)o1 + hydrogen chloride, Cl: chlorination of the aromatic ring; -110; -109
- CCc1ccc(S)o1 + chlorine, ClCl → Sc1ccc(CCCl)o1 + hydrogen chloride, Cl: chlorination of a saturated carbon; -118; -116
- CCc1ccc(S)o1 + nitric acid, O[N+](=O)[O-] → CCc1cc([N+](=O)[O-])c(S)o1 + water, O: nitration of the aromatic ring with nitric acid; -122; -114
- CCc1ccc(S)o1 + chlorine, ClCl → CCc1oc(S)cc1Cl + hydrogen chloride, Cl: chlorination of the aromatic ring; -112; -110
- CCc1ccc(S)o1 + chlorine, ClCl → CC(Cl)c1ccc(S)o1 + hydrogen chloride, Cl: chlorination of a saturated carbon; -120; -117
- CCc1ccc(S)o1 + methane, C → ethane, CC + Cc1ccc(S)o1: exchange of groups with methane; 10; 7
- CCc1ccc(S)o1 + nitric acid, O[N+](=O)[O-] → CCc1oc(S)cc1[N+](=O)[O-] + water, O: nitration of the aromatic ring with nitric acid; -118; -111